Reaction enthalpies from bond strengths (calculated, gas phase, 298.15 K, bond dissociation enthalpies in kJ/mol, from a machine-learned potential, ±2 kJ/mol):

C=CC1C=C(C(N)=O)C1 + Br -> NC(=O)C1=CC(Br)C1 + C=C; broken C-C in C=CC1C=C(C(N)=O)C1 374.4, Br-H in Br 364.7; formed C-Br in NC(=O)C1=CC(Br)C1 248.6, C-H in C=C 462.1; ΔH 739.1 - 710.7 = 28.4 kJ/mol